Enthalpies of homolysis of O=C(O)CC1CN1, computed (isolated molecules, 298.15 K, ±1.8 kJ/mol):

bond,radicals formed,enthalpy of homolysis (kJ/mol)
O-H,[O]C(=O)CC1CN1 + [H] (hydrogen atom),461
C-O,O=[C]CC1CN1 + [OH] (hydroxyl radical),460
C-H,O=C(O)CC1[CH]N1 + [H] (hydrogen atom),439
C-H,O=C(O)C[C]1CN1 + [H] (hydrogen atom),434
N-H,O=C(O)CC1C[N]1 + [H] (hydrogen atom),401
C-C,[CH2]C(=O)O + [CH]1CN1,390
C-H,O=C(O)[CH]C1CN1 + [H] (hydrogen atom),381
C-C,O=[C]O + [CH2]C1CN1,378